Conformers of NC[C@H]1CN(CN)CCO1, computed (gas phase, atoms numbered as in the SMILES, hydrogens last, from a machine-learned potential, ±0.4 kJ/mol):

conformer,shape,ΔE (kJ/mol)
1,H11-N1-C2-C3 58°; N1-C2-C3-C4 176°; C4-N5-C6-N7 63°; N5-C6-N7-H20 61°; C2 on C3 equatorial; C6 on N5 equatorial,0.00
2,H11-N1-C2-C3 59°; N1-C2-C3-C4 175°; C4-N5-C6-N7 -170°; N5-C6-N7-H20 -171°; C2 on C3 equatorial; C6 on N5 equatorial,0.13
3,H11-N1-C2-C3 -60°; N1-C2-C3-C4 -60°; C4-N5-C6-N7 62°; N5-C6-N7-H20 -60°; C2 on C3 equatorial; C6 on N5 equatorial,0.87
4,H11-N1-C2-C3 -169°; N1-C2-C3-C4 65°; C4-N5-C6-N7 -69°; N5-C6-N7-H20 70°; C2 on C3 equatorial; C6 on N5 equatorial,1.42
5,H11-N1-C2-C3 72°; N1-C2-C3-C4 64°; C4-N5-C6-N7 -170°; N5-C6-N7-H20 -170°; C2 on C3 equatorial; C6 on N5 equatorial,3.61